Isomers of C9H17NO2, computed (isolated molecules, 298.15 K, ±0.5 kcal/mol)

| isomer | enthalpy above the lowest of these (kcal/mol) |
| --- | --- |
| CC(C)C1CCN(C(=O)O)CC1 | 0.0 |
| CC(=O)[C@H]1CN(C(C)C)CCO1 | 39.7 |
| CC(C)(C)[C@H]1CN(C=O)CCO1 | 23.9 |
| CCN1CCC(C(=O)OC)CC1 | 23.8 |
| CC(=O)N1CCO[C@H](C(C)C)C1 | 21.7 |
| CC(C)(C)N1CCO[C@H](C=O)C1 | 46.4 |
| CC(C)(C)N1CC[C@H](C(=O)O)C1 | 13.9 |
| CC(C)N1CCC(C(=O)O)CC1 | 13.0 |